## Calculated effects of one substituent (gas phase, 298.15 K, machine-learned potential, ±2 kJ/mol)

### Bond dissociation enthalpy

substituent	molecule	product	bond dissociation enthalpy (kJ/mol)
vinyl	C=CC(C)CC(C)C	C=C[CH]CC(C)C + [CH3]	312.1
phenyl	CC(C)CC(C)c1ccccc1	CC(C)C[CH]c1ccccc1 + [CH3]	322.0
formyl	CC(C)CC(C)C=O	CC(C)C[CH]C=O + [CH3]	330.3
acetyl	CC(=O)C(C)CC(C)C	CC(=O)[CH]CC(C)C + [CH3]	334.4
amino	CC(C)CC(C)N	CC(C)C[CH]N + [CH3]	346.3
acetamido	CC(=O)NC(C)CC(C)C	CC(=O)N[CH]CC(C)C + [CH3]	351.3
methoxy	COC(C)CC(C)C	CO[CH]CC(C)C + [CH3]	358.5
ethyl	CCC(C)CC(C)C	CC[CH]CC(C)C + [CH3]	365.4
benzyl	CC(C)CC(C)Cc1ccccc1	CC(C)C[CH]Cc1ccccc1 + [CH3]	369.3
chloro	CC(C)CC(C)Cl	CC(C)C[CH]Cl + [CH3]	369.6
bromo	CC(C)CC(C)Br	CC(C)C[CH]Br + [CH3]	373.5
sulfooxy	CC(C)CC(C)OS(=O)(=O)O	CC(C)C[CH]OS(=O)(=O)O + [CH3]	384.2

substituent	molecule	product	bond dissociation enthalpy (kJ/mol)
hydroxy	[N-]=[N+]=Cc1ncccc1O	[N-]=[N+]=Cc1nc[c]cc1O + [H]	476.4
acetamido	CC(=O)Nc1cccnc1C=[N+]=[N-]	CC(=O)Nc1c[c]cnc1C=[N+]=[N-] + [H]	476.6
H	[N-]=[N+]=Cc1ccccn1	[N-]=[N+]=Cc1cc[c]cn1 + [H]	477.6
carbamoyl	[N-]=[N+]=Cc1ncccc1C(N)=O	[N-]=[N+]=Cc1nc[c]cc1C(N)=O + [H]	478.6
carboxy	[N-]=[N+]=Cc1ncccc1C(=O)O	[N-]=[N+]=Cc1nc[c]cc1C(=O)O + [H]	479.4
formyl	[N-]=[N+]=Cc1ncccc1C=O	[N-]=[N+]=Cc1nc[c]cc1C=O + [H]	479.7
cyano	N#Cc1cccnc1C=[N+]=[N-]	N#Cc1c[c]cnc1C=[N+]=[N-] + [H]	480.8

### Deprotonation enthalpy

substituent	molecule	product	deprotonation enthalpy (kJ/mol)
trifluoromethyl	CC(C)CNC(=O)C(N)C(F)(F)F	CC(C)CNC(=O)C([NH-])C(F)(F)F	1532.3
acetyl	CC(=O)C(N)C(=O)NCC(C)C	CC(=O)C([NH-])C(=O)NCC(C)C	1545.4
formyl	CC(C)CNC(=O)C(N)C=O	CC(C)CNC(=O)C([NH-])C=O	1554.9
methoxy	COC(N)C(=O)NCC(C)C	COC([NH-])C(=O)NCC(C)C	1555.2
methoxycarbonyl	COC(=O)C(N)C(=O)NCC(C)C	COC(=O)C([NH-])C(=O)NCC(C)C	1555.3
ethynyl	C#CC(N)C(=O)NCC(C)C	C#CC([NH-])C(=O)NCC(C)C	1556.6
phenyl	CC(C)CNC(=O)C(N)c1ccccc1	CC(C)CNC(=O)C([NH-])c1ccccc1	1558.7
isopropyl	CC(C)CNC(=O)C(N)C(C)C	CC(C)CNC(=O)C([NH-])C(C)C	1570.0
amino	CC(C)CNC(=O)C(N)N	CC(C)CNC(=O)C([NH-])N	1571.7
dimethylamino	CC(C)CNC(=O)C(N)N(C)C	CC(C)CNC(=O)C([NH-])N(C)C	1574.3
H	CC(C)CNC(=O)CN	CC(C)CNC(=O)C[NH-]	1584.3
methyl	CC(C)CNC(=O)C(C)N	CC(C)CNC(=O)C(C)[NH-]	1585.2